**Conformers, calculated (gas phase, atoms numbered as in the SMILES, hydrogens last, ±0.4 kJ/mol)**

N[C@H]1CC[C@@H]([C@H]2CO2)C1:

| conformer | shape | relative energy (kJ/mol) |
| --- | --- | --- |
| 1 | H10-N1-C2-C3 -178°; C4-C5-C6-C7 -148° | 0.00 |
| 2 | H10-N1-C2-C3 -55°; C4-C5-C6-C7 -32° | 0.73 |
| 3 | H10-N1-C2-C3 -179°; C4-C5-C6-C7 -28° | 1.04 |
| 4 | H10-N1-C2-C3 179°; C4-C5-C6-C7 -148° | 1.22 |
| 5 | H10-N1-C2-C3 65°; C4-C5-C6-C7 86° | 4.56 |

N[C@H]1CC[C@@H]([C@@H]2CO2)C1:

| conformer | shape | relative energy (kJ/mol) |
| --- | --- | --- |
| 1 | H10-N1-C2-C3 176°; C4-C5-C6-C7 158° | 0.00 |
| 2 | H10-N1-C2-C3 -55°; C4-C5-C6-C7 144° | 0.38 |
| 3 | H10-N1-C2-C3 -63°; C4-C5-C6-C7 142° | 1.16 |
| 4 | H10-N1-C2-C3 179°; C4-C5-C6-C7 -95° | 1.24 |
| 5 | H10-N1-C2-C3 65°; C4-C5-C6-C7 -97° | 1.60 |

N[C@H]1CC[C@@H](CC(=O)O)C1:

| conformer | shape | relative energy (kJ/mol) |
| --- | --- | --- |
| 1 | H11-N1-C2-C3 52°; C4-C5-C6-C7 63°; C5-C6-C7-O8 -4°; C6-C7-O9-H21 180°; hydrogen bond N1-H···O8 2.24 Å | 0.00 |
| 2 | H11-N1-C2-C3 -178°; C4-C5-C6-C7 -60°; C5-C6-C7-O8 110°; C6-C7-O9-H21 178° | 0.25 |
| 3 | H11-N1-C2-C3 62°; C4-C5-C6-C7 -66°; C5-C6-C7-O8 -8°; C6-C7-O9-H21 179° | 0.27 |
| 4 | H11-N1-C2-C3 63°; C4-C5-C6-C7 -175°; C5-C6-C7-O8 14°; C6-C7-O9-H21 -178° | 0.60 |
| 5 | H11-N1-C2-C3 179°; C4-C5-C6-C7 -175°; C5-C6-C7-O8 15°; C6-C7-O9-H21 -178° | 0.66 |

N[C@H]1CC[C@H](CF)C1:

| conformer | shape | relative energy (kJ/mol) |
| --- | --- | --- |
| 1 | H9-N1-C2-C3 -177°; C4-C5-C6-F7 -59° | 0.00 |
| 2 | H9-N1-C2-C3 -178°; C4-C5-C6-F7 -63° | 3.48 |
| 3 | H9-N1-C2-C3 59°; C4-C5-C6-F7 66° | 5.69 |
| 4 | H9-N1-C2-C3 -55°; C4-C5-C6-F7 -58° | 6.24 |

N[C@H]1CC[C@@H](CF)C1:

| conformer | shape | relative energy (kJ/mol) |
| --- | --- | --- |
| 1 | H9-N1-C2-C3 -177°; C4-C5-C6-F7 -177° | 0.00 |
| 2 | H9-N1-C2-C3 52°; C4-C5-C6-F7 61° | 4.38 |
| 3 | H9-N1-C2-C3 63°; C4-C5-C6-F7 57° | 5.28 |
| 4 | H9-N1-C2-C3 -178°; C4-C5-C6-F7 -179° | 6.20 |
| 5 | H9-N1-C2-C3 -59°; C4-C5-C6-F7 -177° | 9.77 |

N[C@H]1CC[C@@H](Cl)C1:

| conformer | shape | relative energy (kJ/mol) |
| --- | --- | --- |
| 1 | H8-N1-C2-C3 178° | 0.00 |
| 2 | H8-N1-C2-C3 64° | 0.69 |
| 3 | H8-N1-C2-C3 55° | 0.88 |